**Computed bonds broken and formed (isolated molecules, 298.15 K, bond dissociation enthalpies in kJ/mol, ±3 kJ/mol)**

CC(=O)c1cc2cccc(C(C)(C)C)c2[nH]1 + OO -> CC(C)(C)O + CC(=O)c1cc2cccc(O)c2[nH]1; broken C-C in CC(=O)c1cc2cccc(C(C)(C)C)c2[nH]1 415, O-O in OO 210; formed C-O in CC(C)(C)O 402, C-O in CC(=O)c1cc2cccc(O)c2[nH]1 469; ΔH 625 - 871 = -246 kJ/mol